## Effects of one substituent, calculated (isolated molecules, 298.15 K, ±0.5 kcal/mol)

### Bond dissociation enthalpy

| substituent | molecule | product | bond dissociation enthalpy (kcal/mol) |
| --- | --- | --- | --- |
| isopropyl | CC(C)c1ncc(CO)cn1 | CC(C)c1n[c]c(CO)cn1 + [H] | 105.5 |
| vinyl | C=Cc1ncc(CO)cn1 | C=Cc1n[c]c(CO)cn1 + [H] | 105.6 |
| phenyl | OCc1cnc(-c2ccccc2)nc1 | OCc1[c]nc(-c2ccccc2)nc1 + [H] | 105.6 |
| aminomethyl | NCc1ncc(CO)cn1 | NCc1n[c]c(CO)cn1 + [H] | 105.7 |
| carbamoyl | NC(=O)c1ncc(CO)cn1 | NC(=O)c1n[c]c(CO)cn1 + [H] | 105.7 |
| benzyl | OCc1cnc(Cc2ccccc2)nc1 | OCc1[c]nc(Cc2ccccc2)nc1 + [H] | 106.0 |
| methylthio | CSc1ncc(CO)cn1 | CSc1n[c]c(CO)cn1 + [H] | 106.1 |
| ethynyl | C#Cc1ncc(CO)cn1 | C#Cc1n[c]c(CO)cn1 + [H] | 106.1 |
| bromo | OCc1cnc(Br)nc1 | OCc1[c]nc(Br)nc1 + [H] | 106.8 |
| methylsulfonyl | CS(=O)(=O)c1ncc(CO)cn1 | CS(=O)(=O)c1n[c]c(CO)cn1 + [H] | 106.8 |
| hydroxy | OCc1cnc(O)nc1 | OCc1[c]nc(O)nc1 + [H] | 106.9 |
| fluoro | OCc1cnc(F)nc1 | OCc1[c]nc(F)nc1 + [H] | 107.5 |

| substituent | molecule | product | bond dissociation enthalpy (kcal/mol) |
| --- | --- | --- | --- |
| amino | CC(=O)c1ccc2c(N)c[nH]c2c1 | CC(=O)c1ccc2c(c1)[N]C=C2N + [H] | 80.6 |
| vinyl | C=Cc1c[nH]c2cc(C(C)=O)ccc12 | C=CC1=C[N]c2cc(C(C)=O)ccc21 + [H] | 87.3 |
| phenyl | CC(=O)c1ccc2c(-c3ccccc3)c[nH]c2c1 | CC(=O)c1ccc2c(c1)[N]C=C2c1ccccc1 + [H] | 88.7 |
| acetoxy | CC(=O)Oc1c[nH]c2cc(C(C)=O)ccc12 | CC(=O)OC1=C[N]c2cc(C(C)=O)ccc21 + [H] | 89.6 |
| bromo | CC(=O)c1ccc2c(Br)c[nH]c2c1 | CC(=O)c1ccc2c(c1)[N]C=C2Br + [H] | 90.3 |
| methyl | CC(=O)c1ccc2c(C)c[nH]c2c1 | CC(=O)c1ccc2c(c1)[N]C=C2C + [H] | 91.0 |
| hydroxymethyl | CC(=O)c1ccc2c(CO)c[nH]c2c1 | CC(=O)c1ccc2c(c1)[N]C=C2CO + [H] | 93.1 |
| carbamoyl | CC(=O)c1ccc2c(C(N)=O)c[nH]c2c1 | CC(=O)c1ccc2c(c1)[N]C=C2C(N)=O + [H] | 94.2 |
| cyano | CC(=O)c1ccc2c(C#N)c[nH]c2c1 | CC(=O)c1ccc2c(c1)[N]C=C2C#N + [H] | 94.4 |
| acetyl | CC(=O)c1ccc2c(C(C)=O)c[nH]c2c1 | CC(=O)C1=C[N]c2cc(C(C)=O)ccc21 + [H] | 95.0 |
| methoxycarbonyl | COC(=O)c1c[nH]c2cc(C(C)=O)ccc12 | COC(=O)C1=C[N]c2cc(C(C)=O)ccc21 + [H] | 95.6 |
| carboxy | CC(=O)c1ccc2c(C(=O)O)c[nH]c2c1 | CC(=O)c1ccc2c(c1)[N]C=C2C(=O)O + [H] | 96.3 |

### Proton affinity

| substituent | molecule | product | proton affinity (kcal/mol) |
| --- | --- | --- | --- |
| cyano | N#Cc1ccnc(O)c1 | N#Cc1cc[nH+]c(O)c1 | 206.7 |
| methylsulfonyl | CS(=O)(=O)c1ccnc(O)c1 | CS(=O)(=O)c1cc[nH+]c(O)c1 | 210.8 |
| formyl | O=Cc1ccnc(O)c1 | O=Cc1cc[nH+]c(O)c1 | 212.8 |
| chloro | Oc1cc(Cl)ccn1 | Oc1cc(Cl)cc[nH+]1 | 215.0 |
| bromo | Oc1cc(Br)ccn1 | Oc1cc(Br)cc[nH+]1 | 215.3 |
| ethynyl | C#Cc1ccnc(O)c1 | C#Cc1cc[nH+]c(O)c1 | 218.1 |
| H | Oc1ccccn1 | Oc1cccc[nH+]1 | 218.3 |
| hydroxy | Oc1ccnc(O)c1 | Oc1cc[nH+]c(O)c1 | 221.7 |
| tert-butyl | CC(C)(C)c1ccnc(O)c1 | CC(C)(C)c1cc[nH+]c(O)c1 | 223.9 |
| phenyl | Oc1cc(-c2ccccc2)ccn1 | Oc1cc(-c2ccccc2)cc[nH+]1 | 224.0 |
| benzyl | Oc1cc(Cc2ccccc2)ccn1 | Oc1cc(Cc2ccccc2)cc[nH+]1 | 225.2 |
| dimethylamino | CN(C)c1ccnc(O)c1 | CN(C)c1cc[nH+]c(O)c1 | 234.7 |